**Computed bond strengths (gas phase, 298.15 K, some bonds left out, from a machine-learned potential, ±2 kJ/mol)**

C#CCC(C(N)=O)c1ccccc1

bond	radicals formed	bond dissociation enthalpy (kJ/mol)
C-C	[C]#C + [CH2]C(C(N)=O)c1ccccc1	525.1
C-C	C#C[CH2] + NC(=O)[CH]c1ccccc1	279.2
C-C	C#CC[CH]c1ccccc1 + N[C]=O	317.8
C-N	C#CCC([C]=O)c1ccccc1 + [NH2]	418.8
C-C	C#CC[CH]C(N)=O + [c]1ccccc1	409.2
C-H	[C]#CCC(C(N)=O)c1ccccc1 + [H]	557.3
C-H	C#C[CH]C(C(N)=O)c1ccccc1 + [H]	375.4
C-H	C#CC[C](C(N)=O)c1ccccc1 + [H]	369.1
N-H	C#CCC(C([NH])=O)c1ccccc1 + [H]	472.2
C-H	C#CCC(C(N)=O)c1[c]cccc1 + [H]	472.4
C-H	C#CCC(C(N)=O)c1c[c]ccc1 + [H]	471.6
C-H	C#CCC(C(N)=O)c1cc[c]cc1 + [H]	472.7

C#Cc1ccc(C=O)cc1C=O

bond	radicals formed	bond dissociation enthalpy (kJ/mol)
C-C	[C]#C + O=Cc1[c]ccc(C=O)c1	583.4
C-C	C#Cc1cc[c]cc1C=O + [CH]=O	412.9
C-C	C#Cc1[c]cc(C=O)cc1 + [CH]=O	414.0
C-H	C#Cc1[c]cc(C=O)cc1C=O + [H]	478.7
C-H	C#Cc1c[c]c(C=O)cc1C=O + [H]	479.5
C-H	C#Cc1ccc([C]=O)cc1C=O + [H]	383.4
C-H	C#Cc1ccc(C=O)[c]c1C=O + [H]	484.5
C-H	C#Cc1ccc(C=O)cc1[C]=O + [H]	384.5

C1CC2OCSCC2CS1

bond	radicals formed	bond dissociation enthalpy (kJ/mol)
C-H	[CH]1CC2OCSCC2CS1 + [H]	374.7
C-H	[CH]1CSCC2CSCOC12 + [H]	393.9
C-H	C1C[C]2OCSCC2CS1 + [H]	395.1
C-H	[CH]1OC2CCSCC2CS1 + [H]	374.9
C-H	[CH]1SCOC2CCSCC12 + [H]	369.7
C-H	C1CC2OCSC[C]2CS1 + [H]	397.8
C-H	[CH]1SCCC2OCSCC12 + [H]	378.6

CC(C)CCCCN(C)C

bond	radicals formed	bond dissociation enthalpy (kJ/mol)
C-C	[CH3] + C[CH]CCCCN(C)C	367.6
C-C	C[CH]C + [CH2]CCCN(C)C	363.3
C-C	[CH2]C(C)C + [CH2]CCN(C)C	369.6
C-C	[CH2]CC(C)C + [CH2]CN(C)C	369.1
C-C	[CH2]CCC(C)C + [CH2]N(C)C	336.8
C-N	[CH2]CCCC(C)C + C[N]C	330.0
C-N	C[N]CCCCC(C)C + [CH3]	326.3
C-H	[CH2]C(C)CCCCN(C)C + [H]	425.8
C-H	C[C](C)CCCCN(C)C + [H]	403.4
C-H	CC(C)[CH]CCCN(C)C + [H]	413.9
C-H	CC(C)C[CH]CCN(C)C + [H]	412.7
C-H	CC(C)CC[CH]CN(C)C + [H]	410.4
C-H	CC(C)CCC[CH]N(C)C + [H]	384.3
C-H	[CH2]N(C)CCCCC(C)C + [H]	386.7